## Enthalpies of isomers (calculated, isolated molecules, 298.15 K, from a machine-learned potential, ±1.1 kJ/mol)

### C11H20ClNO3

isomer	ΔH relative to the lowest isomer listed (kJ/mol)
CC(C)(C)ON[C@@H]1[C@@H](Cl)CCC[C@H]1C(=O)O	0
CC(C)(C)ON[C@@H]1[C@@H](C(=O)O)CCC[C@@H]1Cl	2
CC(C)(C)ON[C@@H]1[C@H](Cl)CCC[C@@H]1C(=O)O	5
CC(C)(C)ON[C@H]1[C@@H](C(=O)O)CCC[C@@H]1Cl	6

### C3H7NO2Si

isomer	ΔH relative to the lowest isomer listed (kJ/mol)
N#C[SiH2]OCCO	0
COCO[SiH2]C#N	26
NCC(=O)C(=O)[SiH3]	171

### C6H12O2

isomer	ΔH relative to the lowest isomer listed (kJ/mol)
CC(=O)OC(C)(C)C	0
CC(=O)CC(C)(C)O	37
CC[C@@H]1CO[C@@H](O)C1	74
CCCOCC(C)=O	113
CCC(=O)CCOC	116
CO[C@@H](C)CCC=O	130
CO[C@@H](O)CC1CC1	179
CC[C@@H](CO)[C@H]1CO1	192

### C4H4BrF3O

isomer	ΔH relative to the lowest isomer listed (kJ/mol)
FC(F)(F)O[C@@H]1C[C@H]1Br	0
FC(F)(F)O[C@@H]1C[C@@H]1Br	9

### C16H15ClO

isomer	ΔH relative to the lowest isomer listed (kJ/mol)
Cc1ccc([C@@H](O)/C=C/c2ccc(Cl)cc2)cc1	0
Cc1ccc([C@@H](O)/C=C\c2ccc(Cl)cc2)cc1	8

### C8H15N

isomer	ΔH relative to the lowest isomer listed (kJ/mol)
NC[C@@H]1CC[C@H]2CC[C@H]21	0
NC[C@@H]1CC[C@@H]2CC[C@@H]21	1
NC[C@@H]1CC[C@@H]2CC[C@H]21	82
NC[C@@H]1CC[C@H]2CC[C@@H]21	85